Calculated effects of one substituent (gas phase, 298.15 K, from a machine-learned potential, ±0.5 kcal/mol):

Bond dissociation enthalpy

{"substituent": "dimethylamino", "molecule": "Cc1cccnc1N(C)C", "product": "Cc1cc[c]nc1N(C)C + [H]", "bond_dissociation_enthalpy_kcal_per_mol": 107.1}
{"substituent": "mercapto", "molecule": "Cc1cccnc1S", "product": "Cc1cc[c]nc1S + [H]", "bond_dissociation_enthalpy_kcal_per_mol": 108.2}
{"substituent": "acetamido", "molecule": "CC(=O)Nc1ncccc1C", "product": "CC(=O)Nc1n[c]ccc1C + [H]", "bond_dissociation_enthalpy_kcal_per_mol": 108.2}
{"substituent": "bromo", "molecule": "Cc1cccnc1Br", "product": "Cc1cc[c]nc1Br + [H]", "bond_dissociation_enthalpy_kcal_per_mol": 108.6}
{"substituent": "methylsulfonyl", "molecule": "Cc1cccnc1S(C)(=O)=O", "product": "Cc1cc[c]nc1S(C)(=O)=O + [H]", "bond_dissociation_enthalpy_kcal_per_mol": 109.1}

{"substituent": "methyl", "molecule": "CCc1nc(C)cs1", "product": "CCc1nc(C)[c]s1 + [H]", "bond_dissociation_enthalpy_kcal_per_mol": 118.3}
{"substituent": "cyclopropyl", "molecule": "CCc1nc(C2CC2)cs1", "product": "CCc1nc(C2CC2)[c]s1 + [H]", "bond_dissociation_enthalpy_kcal_per_mol": 118.5}
{"substituent": "benzyl", "molecule": "CCc1nc(Cc2ccccc2)cs1", "product": "CCc1nc(Cc2ccccc2)[c]s1 + [H]", "bond_dissociation_enthalpy_kcal_per_mol": 119.0}
{"substituent": "mercapto", "molecule": "CCc1nc(S)cs1", "product": "CCc1nc(S)[c]s1 + [H]", "bond_dissociation_enthalpy_kcal_per_mol": 119.3}
{"substituent": "carbamoyl", "molecule": "CCc1nc(C(N)=O)cs1", "product": "CCc1nc(C(N)=O)[c]s1 + [H]", "bond_dissociation_enthalpy_kcal_per_mol": 120.5}

Hydrogenation of the C=O bond with [H][H]

{"substituent": "dimethylamino", "molecule": "C#CCC(=O)CN(C)C", "product": "C#CCC(O)CN(C)C", "reaction_enthalpy_kcal_per_mol": -18.8}
{"substituent": "amino", "molecule": "C#CCC(=O)CN", "product": "C#CCC(O)CN", "reaction_enthalpy_kcal_per_mol": -18.0}
{"substituent": "methylthio", "molecule": "C#CCC(=O)CSC", "product": "C#CCC(O)CSC", "reaction_enthalpy_kcal_per_mol": -17.3}
{"substituent": "phenyl", "molecule": "C#CCC(=O)Cc1ccccc1", "product": "C#CCC(O)Cc1ccccc1", "reaction_enthalpy_kcal_per_mol": -16.9}
{"substituent": "benzyl", "molecule": "C#CCC(=O)CCc1ccccc1", "product": "C#CCC(O)CCc1ccccc1", "reaction_enthalpy_kcal_per_mol": -16.7}